## Computed geometry and vibrations of C=C[C@@]12CC[C@@H](OC(F)(F)F)CCC[C@@H]1[C@H](N(C)C)[C@@H](C(N)=O)O2, C16H25F3N2O3 (isolated molecules, Å, at the energy minimum)

Frequencies (harmonic, cm-1): 19, 23, 38, 43, 53, 59, 78, 85, 102, 121, 153, 165, 182, 198, 222, 248, 256, 267, 280, 287, 316, 319, 336, 352, 370, 390, 396, 413, 425, 435, 459, 476, 481, 490, 513, 526, 548, 575, 598, 628, 633, 654, 671, 681, 697, 734, 773, 810, 833, 863, 881, 894, 914, 922, 942, 944, 965, 976, 1006, 1016, 1032, 1046, 1064, 1072, 1078, 1082, 1100, 1102, 1111, 1113, 1123, 1140, 1150, 1168, 1172, 1190, 1192, 1206, 1230, 1244, 1253, 1265, 1285, 1293, 1298, 1312, 1318, 1324, 1331, 1335, 1350, 1355, 1367, 1375, 1385, 1388, 1397, 1399, 1408, 1418, 1437, 1447, 1458, 1482, 1488, 1491, 1494, 1500, 1503, 1508, 1515, 1524, 1532, 1610, 1688, 1770, 2928, 2937, 2944, 3028, 3039, 3046, 3049, 3058, 3059, 3063, 3073, 3088, 3093, 3094, 3095, 3099, 3103, 3108, 3126, 3135, 3152, 3166, 3237, 3597, 3731
Zero-point energy: 1080.9 kJ/mol
Entropy at 298.15 K (vibrations below 60 cm^-1 counted as 60): 676.6 J/(mol K)
Rotational constants (GHz): 0.499, 0.116, 0.107

49
C16H25F3N2O3
C 1.5718 0.0182 -2.5235
C 0.4255 -0.6040 -2.2569
C -0.3401 -0.6421 -0.9535
C -0.2832 -2.0737 -0.4097
C 1.0695 -2.6374 0.0198
C 1.4806 -2.3577 1.4583
O 2.6084 -3.2438 1.7348
C 2.3533 -4.2519 2.5636
F 1.3655 -5.0509 2.1290
F 1.9827 -3.8380 3.7860
F 3.4464 -4.9832 2.6931
C 1.9631 -0.9432 1.7527
C 0.9050 0.0035 2.3145
C -0.3414 0.2467 1.4611
C -0.0241 0.5261 -0.0127
C -0.9033 1.6431 -0.6221
N -1.0773 2.7842 0.2602
C -1.9466 3.8007 -0.3199
C 0.2163 3.3831 0.5519
C -2.1867 0.8596 -0.9512
C -3.0132 1.3875 -2.1225
N -2.5664 1.0036 -3.3443
O -3.9701 2.1201 -1.9603
O -1.7431 -0.4562 -1.2751
H 2.0251 -0.0607 -3.5010
H 2.0924 0.6217 -1.7927
H -0.0347 -1.2076 -3.0348
H -1.0128 -2.1720 0.3940
H -0.6644 -2.6951 -1.2223
H 1.0229 -3.7207 -0.0844
H 1.8651 -2.2919 -0.6439
H 0.6687 -2.6226 2.1396
H 2.7623 -1.0225 2.4888
H 2.4188 -0.5301 0.8497
H 0.5934 -0.3621 3.2958
H 1.3975 0.9625 2.4932
H -0.8749 1.1037 1.8703
H -1.0269 -0.5964 1.5451
H 1.0232 0.8077 -0.1064
H -0.4412 1.9575 -1.5736
H -1.5674 4.1631 -1.2882
H -1.9960 4.6452 0.3647
H -2.9484 3.4124 -0.4687
H 0.7460 3.6929 -0.3632
H 0.8513 2.6902 1.0995
H 0.0655 4.2641 1.1722
H -2.8433 0.8350 -0.0788
H -1.9681 0.2001 -3.3973
H -3.1469 1.2312 -4.1310